Reaction thermochemistry (computed, gas phase, 298.15 K, machine-learned potential, ±0.6 kcal/mol):

reaction: heat of reaction (kcal/mol); Gibbs energy of reaction (kcal/mol)
OCCC(Br)CF + ammonia, N → NC(CF)CCO + hydrogen bromide, Br: 2.0; 3.2
OCCC(Br)CF + hydrogen chloride, Cl → OCCC(Cl)CF + hydrogen bromide, Br: 2.5; 2.4
C#CC(C#N)CCN + methane, C → C#CC(C)CCN + hydrogen cyanide, C#N: 6.1; 5.9
C#CC(C#N)CCN + methane, C → cyanomethylacetylene, C#CCC#N + CCCN: 5.9; 3.7
C#CC(C)C#N + methane, C → propyne, C#CC + CCC#N: -2.1; -3.3
C#CC(C)C#N + methane, C → cyanomethylacetylene, C#CCC#N + ethane, CC: 3.9; 3.1
C=C(C)C(C#N)CC#N + hydrogen bromide, Br → CC(CBr)C(C#N)CC#N: -16.5; -5.2
C=C(C)C(C#N)CC#N + methane, C → hydrogen cyanide, C#N + C=C(C)C(C)CC#N: 6.0; 5.7
C=C(C)C(C)C#N + water, O → C=C(C)C(C)C(N)=O: -18.4; -7.0
C=C(C)C(C)C#N + chlorine, ClCl → C=C(C)C(C)(Cl)C#N + hydrogen chloride, Cl: -25.7; -24.7
C=CC(C#N)CBr + bromine, BrBr → N#CC(CBr)C(Br)CBr: -27.5; -16.0
C=CC(C#N)CBr + water, O → C=CC(CBr)C(N)=O: -19.6; -8.5
C=CC(C#N)CCN + bromine, BrBr → N#CC(CCN)C(Br)CBr: -27.1; -15.0
C=CC(C#N)CCN + hydrogen chloride, Cl → CC(Cl)C(C#N)CCN: -17.0; -6.2
C=CC(C)C#N + hydrogen, [H][H] → CCC(C)C#N: -31.6; -23.1
C=CC(C)C#N + bromine, BrBr → CC(C#N)C(Br)CBr: -28.5; -17.1
C=CCC(C#N)C(C)C + hydrogen bromide, Br → CC(C)C(C#N)CCCBr: -17.6; -6.3
C=CCC(C#N)C(C)C + water, O → CC(O)CC(C#N)C(C)C: -12.7; -1.2
C=CCCC(C#N)C#N + hydrogen bromide, Br → N#CC(C#N)CCCCBr: -15.8; -5.2
C=CCCC(C#N)C#N + chlorine, ClCl → C=CC(Cl)CC(C#N)C#N + hydrogen chloride, Cl: -28.9; -28.4
C=CCCC(C)C#N + hydrogen bromide, Br → CC(C#N)CCCCBr: -16.5; -5.8
C=CCCC(C)C#N + hydrogen chloride, Cl → CC(Cl)CCC(C)C#N: -18.0; -6.9
CC#CC(C#N)CC + chlorine, ClCl → CC#CC(C#N)CCCl + hydrogen chloride, Cl: -28.3; -27.6
CC#CC(C#N)CC + methane, C → ethane, CC + CC#CC(C)C#N: 3.4; 2.5